Vibrations (computed, isolated molecules, harmonic)

**O=C[C@H]1[C@H]([C@H](O)F)C[C@@H]2CC[C@@H](C[C@@H]3Cc4cnnnc4C3)S[C@H]21, C17H22FN3O2S**

Frequencies (harmonic, cm-1): 11, 19, 30, 42, 57, 74, 77, 101, 108, 150, 156, 205, 213, 228, 248, 261, 269, 290, 300, 339, 352, 359, 370, 392, 406, 426, 451, 466, 506, 518, 550, 565, 590, 624, 627, 652, 669, 726, 730, 768, 777, 809, 840, 857, 873, 882, 895, 908, 922, 928, 945, 953, 959, 977, 994, 998, 1022, 1032, 1038, 1057, 1060, 1074, 1080, 1087, 1106, 1115, 1131, 1152, 1158, 1161, 1170, 1173, 1194, 1203, 1228, 1235, 1244, 1252, 1255, 1263, 1270, 1290, 1295, 1299, 1308, 1317, 1327, 1329, 1342, 1348, 1365, 1374, 1378, 1384, 1389, 1406, 1412, 1416, 1422, 1444, 1474, 1476, 1478, 1486, 1486, 1493, 1503, 1580, 1628, 1774, 2947, 3007, 3007, 3017, 3019, 3026, 3034, 3043, 3045, 3049, 3051, 3056, 3061, 3068, 3077, 3093, 3095, 3099, 3122, 3122, 3188, 3839
Zero-point energy: 238.0 kcal/mol
Entropy at 298.15 K (vibrations below 60 cm^-1 counted as 60): 642.1 J/(mol K)
Rotational constants (GHz): 0.558, 0.085, 0.082

**O=C[C@H]1[C@H]([C@@H](O)F)C[C@H]2CC[C@@H](C[C@H]3Cc4cnnnc4C3)S[C@@H]21, C17H22FN3O2S**

Frequencies (harmonic, cm-1): 13, 20, 32, 43, 50, 68, 85, 91, 128, 149, 156, 170, 190, 215, 242, 250, 270, 281, 327, 353, 357, 367, 372, 382, 410, 437, 445, 458, 473, 509, 539, 546, 576, 619, 623, 651, 662, 677, 734, 779, 791, 803, 840, 848, 872, 890, 895, 912, 914, 918, 931, 936, 950, 956, 984, 1016, 1033, 1041, 1063, 1064, 1077, 1080, 1094, 1105, 1118, 1126, 1140, 1155, 1161, 1170, 1177, 1187, 1193, 1212, 1217, 1226, 1237, 1247, 1257, 1273, 1277, 1285, 1291, 1307, 1311, 1324, 1329, 1337, 1345, 1348, 1364, 1373, 1379, 1384, 1388, 1402, 1404, 1414, 1420, 1445, 1478, 1482, 1483, 1484, 1491, 1497, 1503, 1580, 1628, 1771, 2939, 2998, 3005, 3016, 3017, 3020, 3027, 3029, 3030, 3049, 3054, 3054, 3060, 3070, 3074, 3082, 3095, 3098, 3117, 3122, 3189, 3842
Zero-point energy: 237.8 kcal/mol
Entropy at 298.15 K (vibrations below 60 cm^-1 counted as 60): 645.0 J/(mol K)
Rotational constants (GHz): 0.545, 0.087, 0.082

**O=C[C@H]1[C@H]2[C@H](CC[C@H]3CCCC[C@H]32)C[C@@H]1/C=N/O, C15H23NO2**

Frequencies (harmonic, cm-1): 36, 57, 66, 98, 133, 146, 162, 173, 197, 227, 252, 286, 294, 319, 327, 356, 380, 384, 400, 440, 465, 495, 513, 577, 590, 616, 671, 714, 736, 764, 811, 818, 852, 866, 875, 893, 924, 940, 946, 960, 966, 972, 990, 1008, 1018, 1037, 1052, 1064, 1065, 1077, 1098, 1110, 1113, 1140, 1143, 1153, 1166, 1197, 1201, 1218, 1234, 1265, 1272, 1279, 1280, 1289, 1296, 1311, 1320, 1336, 1340, 1346, 1361, 1368, 1372, 1380, 1384, 1388, 1392, 1401, 1405, 1412, 1420, 1424, 1442, 1485, 1489, 1494, 1495, 1505, 1511, 1514, 1703, 1775, 2914, 2978, 2989, 3000, 3010, 3016, 3018, 3025, 3028, 3035, 3036, 3049, 3060, 3062, 3064, 3072, 3075, 3078, 3083, 3097, 3105, 3109, 3848
Zero-point energy: 228.7 kcal/mol
Entropy at 298.15 K (vibrations below 60 cm^-1 counted as 60): 532.5 J/(mol K)
Rotational constants (GHz): 0.570, 0.329, 0.258

**O=C[C@H]1[C@@H]2[C@H](CC[C@H]3CCCC[C@@H]32)C[C@H]1/C=N/O, C15H23NO2**

Frequencies (harmonic, cm-1): 38, 51, 63, 89, 117, 144, 165, 180, 187, 213, 244, 280, 282, 288, 324, 360, 369, 398, 401, 422, 454, 472, 486, 523, 534, 614, 650, 704, 748, 804, 810, 824, 852, 873, 878, 884, 915, 936, 942, 963, 969, 977, 997, 1003, 1010, 1054, 1068, 1076, 1087, 1105, 1111, 1124, 1128, 1128, 1148, 1165, 1185, 1195, 1212, 1224, 1249, 1264, 1267, 1277, 1290, 1298, 1302, 1307, 1323, 1323, 1328, 1336, 1353, 1358, 1366, 1379, 1383, 1387, 1390, 1396, 1404, 1407, 1410, 1430, 1448, 1487, 1491, 1492, 1496, 1497, 1508, 1511, 1696, 1762, 2942, 2973, 2990, 2996, 3010, 3014, 3018, 3019, 3023, 3032, 3053, 3054, 3061, 3063, 3065, 3067, 3073, 3075, 3080, 3085, 3108, 3132, 3847
Zero-point energy: 228.5 kcal/mol
Entropy at 298.15 K (vibrations below 60 cm^-1 counted as 60): 538.6 J/(mol K)
Rotational constants (GHz): 0.906, 0.235, 0.204

**O=C[C@H]1[C@H](CCO)C(Cl)(Cl)[C@H]1SC(=O)O, C8H10Cl2O4S**

Frequencies (harmonic, cm-1): 34, 53, 73, 77, 101, 107, 140, 152, 170, 174, 205, 206, 235, 254, 289, 344, 404, 420, 467, 503, 516, 544, 561, 576, 628, 697, 723, 734, 754, 810, 836, 916, 931, 976, 992, 1053, 1072, 1086, 1101, 1119, 1143, 1147, 1182, 1214, 1231, 1256, 1258, 1279, 1336, 1349, 1373, 1405, 1413, 1422, 1438, 1485, 1512, 1758, 1771, 3000, 3008, 3042, 3053, 3067, 3094, 3100, 3147, 3764, 3772
Zero-point energy: 113.0 kcal/mol
Entropy at 298.15 K (vibrations below 60 cm^-1 counted as 60): 539.0 J/(mol K)
Rotational constants (GHz): 0.526, 0.351, 0.263

**O=C[C@H]1[C@H](CCO)C(Cl)(Cl)[C@@H]1SC(=O)O, C8H10Cl2O4S**

Frequencies (harmonic, cm-1): 32, 42, 57, 70, 74, 123, 132, 137, 162, 173, 187, 212, 253, 258, 304, 324, 411, 426, 447, 468, 506, 518, 550, 604, 647, 673, 698, 735, 791, 815, 879, 890, 937, 968, 1011, 1054, 1072, 1095, 1112, 1128, 1141, 1146, 1171, 1194, 1227, 1243, 1290, 1296, 1326, 1349, 1376, 1413, 1421, 1423, 1436, 1478, 1513, 1760, 1772, 2992, 3016, 3033, 3054, 3072, 3093, 3102, 3107, 3764, 3776
Zero-point energy: 112.9 kcal/mol
Entropy at 298.15 K (vibrations below 60 cm^-1 counted as 60): 545.6 J/(mol K)
Rotational constants (GHz): 0.546, 0.325, 0.246